**Reaction energies, calculated (isolated molecules, 298.15 K, ±0.4 to 0.9 kcal/mol)**

reaction,heat of reaction (kcal/mol),ΔG (kcal/mol)
O=[N+]([O-])OCC[SiH3] + ClCl (chlorine) = O=[N+]([O-])OC(Cl)C[SiH3] + Cl (hydrogen chloride),-29.5,-28.6
O=[N+]([O-])OCC[SiH3] + C (methane) = CC[SiH3] + CO[N+](=O)[O-] (methyl nitrate),5.8,4.0
O=[N+]([O-])OCCc1ccc(C(F)(F)F)cc1 + ClCl (chlorine) = O=[N+]([O-])OCC(Cl)c1ccc(C(F)(F)F)cc1 + Cl (hydrogen chloride),-27.4,-26.5
O=[N+]([O-])OCCc1ccc(C(F)(F)F)cc1 + ClCl (chlorine) = O=[N+]([O-])OCCc1ccc(C(F)(F)F)c(Cl)c1 + Cl (hydrogen chloride),-25.9,-25.1
O=[N+]([O-])OCCc1ccc(F)cc1 + ClCl (chlorine) = O=[N+]([O-])OCC(Cl)c1ccc(F)cc1 + Cl (hydrogen chloride),-27.8,-27.0
O=[N+]([O-])OCCc1ccc(F)cc1 + C (methane) = CCO[N+](=O)[O-] (ethyl nitrate) + Cc1ccc(F)cc1,2.1,-1.0
O=[N+]([O-])OCCc1ccco1 + O[N+](=O)[O-] (nitric acid) = O=[N+]([O-])OCCc1ccc([N+](=O)[O-])o1 + O (water),-25.5,-23.6
O=[N+]([O-])OCCc1ccco1 + O (water) = OCCc1ccco1 (2-(2-hydroxyethyl)furan) + O[N+](=O)[O-] (nitric acid),4.8,3.4
O=[N+]([O-])OCCc1ccncc1 + O[N+](=O)[O-] (nitric acid) = O=[N+]([O-])OCCc1ccncc1[N+](=O)[O-] + O (water),-26.6,-24.7
O=[N+]([O-])OCCc1ccncc1 + C (methane) = CCc1ccncc1 + CO[N+](=O)[O-] (methyl nitrate),4.5,2.1
CC(C)(C)CF + ClCl (chlorine) = CC(C)(C)C(F)Cl + Cl (hydrogen chloride),-31.2,-30.5
CC(C)(C)CF + ClCl (chlorine) = CC(C)(CF)CCl + Cl (hydrogen chloride),-28.0,-27.5
CF (fluoromethane) + ClCl (chlorine) = FCCl + Cl (hydrogen chloride),-29.0,-29.4
CP(C)CF + ClCl (chlorine) = CP(C)C(F)Cl + Cl (hydrogen chloride),-29.5,-29.0
CP(C)CF + ClCl (chlorine) = CP(CF)CCl + Cl (hydrogen chloride),-25.1,-24.8